Isomers, computed (isolated molecules, 298.15 K, from a machine-learned potential, ±0.9 kJ/mol)

C10H15Cl:

{"isomer": "C=C[C@@H](Cl)C[C@H](C=C)C(=C)C", "enthalpy_above_the_lowest_of_these_kj_per_mol": 0.0}
{"isomer": "C=C[C@@H](Cl)C[C@@H](C=C)C(=C)C", "enthalpy_above_the_lowest_of_these_kj_per_mol": 0.7}

C7H16O2Si:

{"isomer": "COCO/C=C/[Si](C)(C)C", "enthalpy_above_the_lowest_of_these_kj_per_mol": 0.0}
{"isomer": "COCO/C=C\\[Si](C)(C)C", "enthalpy_above_the_lowest_of_these_kj_per_mol": 0.7}